Reaction enthalpies from bond strengths (computed, gas phase, 298.15 K, bond dissociation enthalpies in kJ/mol, ±2 kJ/mol)

C=COCc1ccc(F)cc1 + OO -> Oc1ccc(F)cc1 + C=COCO: ΔH -241.3 kJ/mol
  broken: C-C in C=COCc1ccc(F)cc1 423.9, O-O in OO 209.5
  formed: C-O in Oc1ccc(F)cc1 464.7, C-O in C=COCO 410.0

C=COCc1ccccc1 + [H][H] -> C=C + OCc1ccccc1: ΔH -45.9 kJ/mol
  broken: C-O in C=COCc1ccccc1 420.5, H-H in [H][H] 435.4
  formed: C-H in C=C 462.1, O-H in OCc1ccccc1 439.7

CC#CC=COCc1ccccc1 + CCl -> C + CC#CC=COC(Cl)c1ccccc1: ΔH -28.3 kJ/mol
  broken: H-C in CC#CC=COCc1ccccc1 356.0, C-Cl in CCl 349.7
  formed: H-C in C 438.0, C-Cl in CC#CC=COC(Cl)c1ccccc1 296.0

CC#CCOC=CCc1ccccc1 + N -> Nc1ccccc1 + CC#CCOC=CC: ΔH 22.1 kJ/mol
  broken: C-C in CC#CCOC=CCc1ccccc1 367.8, N-H in N 448.6
  formed: C-N in Nc1ccccc1 434.9, C-H in CC#CCOC=CC 359.4